## Geometry of CP(C)CC=C=Cc1ccncc1, C11H14NP (calculated, gas phase, Å, at the energy minimum)

Rotational constants (GHz): 1.495, 0.310, 0.275

27
CP(C)CC=C=Cc1ccncc1
C 0.233 1.973 -2.884
H 2.156 -2.636 3.731
C -2.034 -0.269 -0.878
C -2.330 1.914 -2.022
C -1.507 0.843 -1.680
C 2.203 -1.620 3.340
P 1.865 -1.635 1.534
H -0.463 -1.234 2.187
N -0.549 3.009 -3.209
H 1.252 2.019 -3.246
C -0.540 -2.116 0.230
H -3.364 1.937 -1.703
C 1.768 0.174 1.243
C -0.189 0.884 -2.138
H 3.208 -1.240 3.514
C 0.049 -2.005 1.607
H -3.109 -0.303 -0.736
H 2.770 0.600 1.272
H -0.065 -2.958 2.129
C -1.810 2.959 -2.776
C -1.289 -1.201 -0.329
H 1.149 0.670 1.992
H 1.349 0.368 0.256
H 1.491 -0.995 3.881
H -0.296 -3.005 -0.343
H -2.439 3.797 -3.046
H 0.491 0.069 -1.928